## Acidities, calculated (gas phase, 298.15 K, machine-learned potential, ±0.5 kcal/mol)

### CC(O)=CC1CO1

| ion formed | atom | deprotonation enthalpy (kcal/mol) |
| --- | --- | --- |
| CC([O-])=CC1CO1 | O | 351.5 |

### CS(=O)(=O)c1cc([N+](=O)[O-])ccn1

| ion formed | atom | deprotonation enthalpy (kcal/mol) |
| --- | --- | --- |
| [CH2-]S(=O)(=O)c1cc([N+](=O)[O-])ccn1 | C | 353.7 |

### NC(=O)C1C=CC(C(N)=O)C=C1

| ion formed | atom | deprotonation enthalpy (kcal/mol) |
| --- | --- | --- |
| [NH-]C(=O)C1C=CC(C(N)=O)C=C1 | N | 342.4 |
| NC(=O)[C-]1C=CC(C(N)=O)C=C1 | C | 343.4 |

### OC(O)Cc1ccc(C(F)(F)F)cc1

| ion formed | atom | deprotonation enthalpy (kcal/mol) |
| --- | --- | --- |
| [O-]C(O)Cc1ccc(C(F)(F)F)cc1 | O | 353.1 |

### NC(=O)C=CC1CCC1

| ion formed | atom | deprotonation enthalpy (kcal/mol) |
| --- | --- | --- |
| [NH-]C(=O)C=CC1CCC1 | N | 359.0 |

### CS(=O)CC(=O)C=CO

| ion formed | atom | deprotonation enthalpy (kcal/mol) |
| --- | --- | --- |
| CS(=O)CC(=O)C=C[O-] | O | 330.7 |
| CS(=O)[CH-]C(=O)C=CO | C | 338.6 |

### COC(=O)C1CC(C(F)(F)F)CCC1=O

| ion formed | atom | deprotonation enthalpy (kcal/mol) |
| --- | --- | --- |
| COC(=O)[C-]1CC(C(F)(F)F)CCC1=O | C | 340.9 |
| COC(=O)C1CC(C(F)(F)F)C[CH-]C1=O | C | 354.2 |

### CCc1cc(S)ccn1

| ion formed | atom | deprotonation enthalpy (kcal/mol) |
| --- | --- | --- |
| CCc1cc([S-])ccn1 | S | 332.4 |

### CC(O)O

| ion formed | atom | deprotonation enthalpy (kcal/mol) |
| --- | --- | --- |
| CC([O-])O | O | 365.8 |

### COC(=O)c1c[nH]c2ccccc12

| ion formed | atom | deprotonation enthalpy (kcal/mol) |
| --- | --- | --- |
| COC(=O)c1c[n-]c2ccccc12 | N | 337.8 |